Bonds broken and formed, computed (gas phase, 298.15 K, bond dissociation enthalpies in kJ/mol, ±2 kJ/mol):

CC(=O)Nc1cnccc1N + CCl (chloromethane) -> C (methane) + Nc1ccncc1NC(=O)CCl
Broken: H-C in CC(=O)Nc1cnccc1N 410.7, C-Cl in CCl (chloromethane) 349.7
Formed: H-C in C (methane) 438.0, C-Cl in Nc1ccncc1NC(=O)CCl 332.3
ΔH = 760.4 - 770.3 = -9.9 kJ/mol

FC1CCNCC1 + O (water) -> OC1CCNCC1 + F (hydrogen fluoride)
Broken: C-F in FC1CCNCC1 482.7, O-H in O (water) 496.4
Formed: C-O in OC1CCNCC1 401.3, F-H in F (hydrogen fluoride) 570.3
ΔH = 979.1 - 971.6 = 7.5 kJ/mol